Calculated tautomeric equilibria (isolated molecules, 298.15 K, ±0.4 kcal/mol)

{"tautomer_a": "Nc1cc(-c2ccccc2)no1", "tautomer_b": "N=C1CC(c2ccccc2)=NO1", "delta_h_a_to_b_kcal_per_mol": 7.9, "delta_g_a_to_b_kcal_per_mol": 7.9, "b_at_equilibrium": "<1"}
{"tautomer_a": "Nc1cc(-c2ccccc2)no1", "tautomer_b": "N=c1cc(-c2ccccc2)[nH]o1", "delta_h_a_to_b_kcal_per_mol": 15.9, "delta_g_a_to_b_kcal_per_mol": 16.1, "b_at_equilibrium": "<1"}
{"tautomer_a": "Nc1cc(-c2ccccc2)on1", "tautomer_b": "N=c1cc(-c2ccccc2)o[nH]1", "delta_h_a_to_b_kcal_per_mol": 19.4, "delta_g_a_to_b_kcal_per_mol": 19.5, "b_at_equilibrium": "<1"}
{"tautomer_a": "Nc1cc(Br)no1", "tautomer_b": "N=C1CC(Br)=NO1", "delta_h_a_to_b_kcal_per_mol": 9.2, "delta_g_a_to_b_kcal_per_mol": 9.2, "b_at_equilibrium": "<1"}
{"tautomer_a": "Nc1cc(Br)no1", "tautomer_b": "N=c1cc(Br)[nH]o1", "delta_h_a_to_b_kcal_per_mol": 17.2, "delta_g_a_to_b_kcal_per_mol": 17.5, "b_at_equilibrium": "<1"}
{"tautomer_a": "Nc1cc(C2CC2)no1", "tautomer_b": "N=c1cc(C2CC2)[nH]o1", "delta_h_a_to_b_kcal_per_mol": 16.6, "delta_g_a_to_b_kcal_per_mol": 16.7, "b_at_equilibrium": "<1"}
{"tautomer_a": "Nc1cc(C2CC2)no1", "tautomer_b": "N=C1CC(C2CC2)=NO1", "delta_h_a_to_b_kcal_per_mol": 8.4, "delta_g_a_to_b_kcal_per_mol": 8.4, "b_at_equilibrium": "<1"}
{"tautomer_a": "Nc1cc(C2CC2)on1", "tautomer_b": "N=c1cc(C2CC2)o[nH]1", "delta_h_a_to_b_kcal_per_mol": 18.7, "delta_g_a_to_b_kcal_per_mol": 18.8, "b_at_equilibrium": "<1"}
{"tautomer_a": "Nc1cc(C=O)no1", "tautomer_b": "N=c1cc(C=O)[nH]o1", "delta_h_a_to_b_kcal_per_mol": 18.0, "delta_g_a_to_b_kcal_per_mol": 18.2, "b_at_equilibrium": "<1"}
{"tautomer_a": "Nc1cc(C=O)no1", "tautomer_b": "N=C1CC(C=O)=NO1", "delta_h_a_to_b_kcal_per_mol": 9.6, "delta_g_a_to_b_kcal_per_mol": 9.5, "b_at_equilibrium": "<1"}